Computed deprotonation enthalpies (gas phase, 298.15 K, machine-learned potential, ±2 kJ/mol):

**CC(=O)c1cc(C=O)n[nH]1**

ion formed: atom, deprotonation enthalpy (kJ/mol)
CC(=O)c1cc(C=O)n[n-]1: N, 1381
[CH2-]C(=O)c1cc(C=O)n[nH]1: C, 1453

**CC(=O)c1cc(CN)[nH]n1**

CC(=O)c1cc(CN)[n-]n1: N, 1423
[CH2-]C(=O)c1cc(CN)[nH]n1: C, 1546
CC(=O)c1cc(C[NH-])[nH]n1: N, 1565

**CC(=O)c1cc(Cc2ccccc2)n[nH]1**

CC(=O)c1cc(Cc2ccccc2)n[n-]1: N, 1421
[CH2-]C(=O)c1cc(Cc2ccccc2)n[nH]1: C, 1481

**CC(=O)c1cc(Cl)[nH]n1**

CC(=O)c1cc(Cl)[n-]n1: N, 1387
[CH2-]C(=O)c1cc(Cl)[nH]n1: C, 1521